## Conformers (calculated, isolated molecules, atoms numbered as in the SMILES, hydrogens last, ±0.4 kJ/mol)

### C1C[C@@H]2CC[C@@H]2N1

conformer,shape,energy above the lowest (kJ/mol)
1,differs in other angles,0.00
2,differs in other angles,7.82

### C1C[C@@H]2CC[C@H]2N1

conformer,shape,energy above the lowest (kJ/mol)
1,differs in other angles,0.00
2,differs in other angles,3.15

### O=[N+]([O-])[C@@H](O)[C@@H](O)Cc1ccco1

conformer,shape,energy above the lowest (kJ/mol)
1,O1-N2-C4-O5 161°; N2-C4-O5-H15 53°; N2-C4-C6-O7 175°; C4-C6-O7-H17 71°; C4-C6-C8-C9 -58°,0.00
2,O1-N2-C4-O5 132°; N2-C4-O5-H15 86°; N2-C4-C6-O7 -82°; C4-C6-O7-H17 90°; C4-C6-C8-C9 -74°; hydrogen bond O5-H···O7 2.05 Å,1.83
3,O1-N2-C4-O5 -27°; N2-C4-O5-H15 74°; N2-C4-C6-O7 -72°; C4-C6-O7-H17 175°; C4-C6-C8-C9 169°; hydrogen bond O5-H···O7 2.16 Å,2.15
4,O1-N2-C4-O5 -73°; N2-C4-O5-H15 89°; N2-C4-C6-O7 -75°; C4-C6-O7-H17 63°; C4-C6-C8-C9 63°; hydrogen bond O5-H···O7 2.11 Å; hydrogen bond O7-H···O1 2.06 Å,2.29
5,O1-N2-C4-O5 -148°; N2-C4-O5-H15 -51°; N2-C4-C6-O7 66°; C4-C6-O7-H17 -61°; C4-C6-C8-C9 -58°; hydrogen bond O7-H···O1 2.01 Å,7.24

### C=CC/C=C\P(=O)(OC)OC

conformer,shape,energy above the lowest (kJ/mol)
1,C1-C2-C3-C4 -10°; C2-C3-C4-C5 113°; C4-C5-P6-O7 18°; C5-P6-O8-C9 -178°; C5-P6-O10-C11 88°,0.00
2,C1-C2-C3-C4 113°; C2-C3-C4-C5 115°; C4-C5-P6-O7 -12°; C5-P6-O8-C9 178°; C5-P6-O10-C11 -85°,1.55
3,C1-C2-C3-C4 8°; C2-C3-C4-C5 -112°; C4-C5-P6-O7 -13°; C5-P6-O8-C9 82°; C5-P6-O10-C11 -81°,4.54
4,C1-C2-C3-C4 -9°; C2-C3-C4-C5 113°; C4-C5-P6-O7 -168°; C5-P6-O8-C9 -83°; C5-P6-O10-C11 172°,5.19
5,C1-C2-C3-C4 114°; C2-C3-C4-C5 105°; C4-C5-P6-O7 177°; C5-P6-O8-C9 83°; C5-P6-O10-C11 -174°,5.45